Vibrations (computed, isolated molecules, harmonic):

O=CC1=CC1, C4H4O:

Harmonic vibrations (cm^-1): 111, 195, 279, 574, 715, 730, 935, 1001, 1017, 1065, 1073, 1098, 1226, 1405, 1522, 1727, 1782, 2969, 3090, 3171, 3287
Zero-point energy: 173 kJ/mol
Entropy at 298.15 K (vibrations below 60 cm^-1 counted as 60): 302.0 J/(mol K)
Rotational constants (GHz): 17.142, 3.532, 2.987

CO[C@H]1CCO1, C4H8O2:

Harmonic vibrations (cm^-1): 79, 133, 186, 270, 440, 546, 774, 822, 907, 947, 987, 1010, 1067, 1128, 1154, 1170, 1186, 1218, 1254, 1270, 1308, 1369, 1410, 1478, 1488, 1499, 1522, 1537, 3014, 3025, 3063, 3092, 3105, 3117, 3155, 3172
Zero-point energy: 316 kJ/mol
Entropy at 298.15 K (vibrations below 60 cm^-1 counted as 60): 330.4 J/(mol K)
Rotational constants (GHz): 8.556, 2.702, 2.325

O=[N+]([O-])CC[C@H](Br)OC(F)(F)F, C4H5BrF3NO3:

Harmonic vibrations (cm^-1): 23, 26, 30, 69, 102, 173, 186, 250, 282, 322, 376, 446, 485, 542, 581, 603, 638, 642, 681, 701, 861, 900, 908, 990, 1074, 1106, 1144, 1202, 1223, 1252, 1277, 1304, 1323, 1367, 1383, 1412, 1440, 1469, 1477, 1618, 3068, 3103, 3121, 3162, 3162
Zero-point energy: 284 kJ/mol
Entropy at 298.15 K (vibrations below 60 cm^-1 counted as 60): 465.7 J/(mol K)
Rotational constants (GHz): 0.909, 0.436, 0.334

COC/C=C/C=C/C=C/c1ccc(C#N)cc1, C15H15NO:

Harmonic vibrations (cm^-1): 20, 24, 32, 64, 82, 85, 112, 142, 151, 193, 208, 214, 231, 256, 316, 322, 363, 367, 406, 444, 479, 492, 546, 555, 572, 656, 673, 731, 746, 777, 830, 845, 862, 870, 899, 933, 945, 973, 987, 990, 1028, 1036, 1039, 1069, 1130, 1162, 1173, 1176, 1188, 1196, 1211, 1227, 1243, 1250, 1268, 1284, 1317, 1322, 1326, 1331, 1344, 1381, 1423, 1443, 1482, 1501, 1505, 1522, 1545, 1600, 1643, 1651, 1673, 1702, 2277, 2956, 2978, 2996, 3053, 3138, 3144, 3145, 3146, 3151, 3158, 3181, 3184, 3196, 3209, 3211
Zero-point energy: 681 kJ/mol
Entropy at 298.15 K (vibrations below 60 cm^-1 counted as 60): 557.3 J/(mol K)
Rotational constants (GHz): 2.883, 0.095, 0.092

COC/C=C/C=C/C=C\c1ccc(C#N)cc1, C15H15NO:

Harmonic vibrations (cm^-1): 18, 29, 44, 57, 78, 106, 119, 126, 149, 192, 221, 227, 261, 273, 305, 370, 392, 406, 415, 440, 506, 517, 546, 555, 569, 642, 660, 716, 759, 777, 820, 832, 858, 875, 896, 949, 959, 981, 988, 992, 996, 1028, 1039, 1083, 1106, 1130, 1151, 1181, 1187, 1197, 1209, 1217, 1227, 1239, 1266, 1304, 1316, 1320, 1329, 1342, 1346, 1395, 1432, 1453, 1477, 1495, 1499, 1518, 1544, 1595, 1629, 1656, 1672, 1694, 2279, 2994, 2999, 3060, 3087, 3136, 3144, 3144, 3148, 3149, 3166, 3170, 3186, 3198, 3210, 3212
Zero-point energy: 683 kJ/mol
Entropy at 298.15 K (vibrations below 60 cm^-1 counted as 60): 554.9 J/(mol K)
Rotational constants (GHz): 0.825, 0.142, 0.125

COC/C=C/C=C\C=C/c1ccc(C#N)cc1, C15H15NO:

Harmonic vibrations (cm^-1): 18, 31, 47, 57, 75, 92, 108, 144, 171, 185, 217, 229, 239, 256, 315, 353, 375, 404, 411, 428, 529, 544, 568, 572, 648, 655, 685, 714, 760, 772, 796, 829, 845, 858, 876, 934, 971, 980, 995, 996, 1019, 1028, 1039, 1040, 1072, 1130, 1151, 1175, 1188, 1196, 1213, 1224, 1231, 1248, 1268, 1275, 1298, 1317, 1332, 1342, 1402, 1424, 1434, 1479, 1482, 1501, 1505, 1521, 1544, 1594, 1618, 1656, 1668, 1700, 2278, 2958, 2980, 2997, 3054, 3145, 3150, 3152, 3156, 3178, 3184, 3185, 3198, 3205, 3209, 3212
Zero-point energy: 683 kJ/mol
Entropy at 298.15 K (vibrations below 60 cm^-1 counted as 60): 553.7 J/(mol K)
Rotational constants (GHz): 1.784, 0.121, 0.115